Computed positions (Å), displacements from the relaxed shape (Å), forces (eV/Å, ±0.009) and work on the way back, half of force times distance (eV), distorted molecules. Atoms in the order of the SMILES, hydrogens last

## N[C@](O)(Cc1ccco1)C(F)(F)F

21
positions, displacements, forces, work
N -0.540 -1.271 1.276 0.000 0.000 0.000 4.078 -0.587 -1.321 0.000
C -1.232 -0.291 0.491 0.000 0.000 0.000 0.241 -0.123 -0.191 0.000
O -1.733 -0.767 -0.742 0.000 0.000 0.000 -0.067 0.029 0.014 0.000
C -0.344 0.947 0.299 0.000 0.000 0.000 0.023 0.030 -0.020 0.000
C 0.917 0.615 -0.407 0.000 0.000 0.000 -0.083 0.024 -0.031 0.000
C 2.214 0.543 -0.020 0.000 0.000 0.000 0.048 -0.009 0.020 0.000
C 2.961 0.109 -1.165 0.000 0.000 0.000 0.057 0.004 0.024 0.000
C 2.062 -0.058 -2.160 0.000 0.000 0.000 -0.033 -0.008 -0.049 0.000
O 0.805 0.245 -1.723 0.000 0.000 0.000 0.023 0.005 0.033 0.000
C -2.492 0.111 1.270 0.000 0.000 0.000 -0.015 -0.022 0.067 0.000
F -2.182 0.664 2.443 0.000 0.000 0.000 0.003 0.010 0.000 0.000
F -3.258 -0.954 1.513 0.000 0.000 0.000 -0.008 -0.008 -0.012 0.000
F -3.224 0.996 0.594 0.000 0.000 0.000 0.014 -0.004 -0.008 0.000
H -1.056 -2.141 1.275 0.000 0.000 0.000 0.160 -0.100 -0.142 0.000
H 0.566 -1.476 0.818 0.185 -0.034 -0.077 -4.439 0.757 1.622 0.486
H -1.026 -0.719 -1.392 0.000 0.000 0.000 0.025 -0.003 -0.009 0.000
H -0.095 1.360 1.273 0.000 0.000 0.000 0.000 -0.004 0.005 0.000
H -0.911 1.689 -0.263 0.000 0.000 0.000 0.006 0.005 -0.005 0.000
H 2.592 0.777 0.960 0.000 0.000 0.000 -0.008 -0.002 -0.008 0.000
H 4.023 -0.051 -1.231 0.000 0.000 0.000 -0.026 0.001 -0.010 0.000
H 2.139 -0.361 -3.188 0.000 0.000 0.000 0.004 0.005 0.024 0.000

Sum of the work: 0.486 eV. Energy above the relaxed shape: 0.598 eV

## CC(C)(C)C(=O)C[Si](C)(C)C

31
positions, displacements, forces, work
C -0.304 1.409 1.599 -0.163 -0.085 -0.104 17.285 -0.076 11.832 2.021
C 1.134 1.563 0.874 0.006 0.093 0.027 -4.381 -2.056 -0.375 0.114
C 2.303 1.257 1.620 -0.045 -0.050 -0.124 6.055 0.151 5.364 0.473
C 1.181 2.794 0.140 -0.058 0.015 0.084 3.564 2.084 -3.662 0.242
C 0.984 0.446 -0.031 -0.089 0.128 0.128 5.082 -4.475 -5.425 0.860
O 2.060 -0.409 -0.211 0.086 0.088 0.016 -5.813 3.444 0.880 0.091
C -0.107 0.439 -1.097 0.004 0.226 -0.014 1.248 -4.713 1.741 0.542
Si -1.083 -1.452 -0.830 -0.065 -0.009 0.074 1.449 1.074 -1.510 0.108
C -2.776 -1.346 -1.732 -0.114 -0.070 0.041 4.571 2.710 -1.674 0.390
C -1.123 -1.807 0.958 0.171 0.033 0.058 -4.596 -3.254 -1.650 0.494
C -0.117 -2.806 -1.713 -0.124 -0.027 -0.018 3.190 -0.273 -0.236 0.192
H -0.021 2.349 2.627 0.062 0.025 0.220 -1.494 -2.580 -2.836 0.391
H -1.061 1.573 1.221 -0.021 -0.056 0.119 -12.927 2.890 -7.010 0.362
H -0.144 0.483 2.166 0.101 -0.090 -0.110 -1.001 0.201 -0.178 0.050
H 3.451 1.176 1.048 0.185 -0.128 -0.111 -3.880 0.200 1.186 0.438
H 2.524 2.104 2.424 0.135 -0.026 -0.034 -0.556 -1.383 -1.440 -0.005
H 2.230 0.294 2.304 -0.075 -0.075 0.010 0.049 1.784 -1.693 0.077
H 1.313 3.674 0.775 -0.003 0.058 0.024 0.121 -0.179 -0.045 0.006
H 0.401 2.999 -0.586 0.033 0.053 -0.009 -0.356 -0.236 0.261 0.013
H 2.190 2.653 -0.599 0.062 -0.125 -0.025 -2.393 0.905 1.925 0.155
H 0.372 0.197 -2.052 0.101 -0.031 0.055 -0.472 0.858 0.020 0.037
H -0.871 1.119 -0.920 -0.068 0.073 0.054 -1.038 1.559 -0.546 -0.077
H -3.207 -2.273 -1.695 0.003 -0.053 0.054 -1.184 -2.290 -0.599 -0.043
H -3.378 -0.613 -1.275 -0.090 -0.096 0.026 -0.894 0.993 0.119 0.006
H -2.290 -0.961 -2.817 0.239 0.037 0.003 -1.976 -1.229 2.617 0.255
H -0.261 -2.036 1.492 0.083 -0.114 0.060 1.294 0.239 1.085 -0.073
H -1.759 -2.984 0.868 0.054 -0.189 -0.130 1.670 3.276 0.469 0.295
H -1.914 -1.114 1.294 -0.015 -0.034 -0.102 0.709 -0.400 0.944 0.047
H 1.097 -2.725 -1.394 0.094 0.074 -0.140 -3.278 -0.709 0.256 0.198
H 0.213 -2.521 -2.782 0.093 0.084 -0.015 -1.630 -0.854 0.995 0.119
H -0.633 -3.875 -1.524 -0.179 -0.117 0.036 1.582 2.342 -0.813 0.293

Sum of the work: 8.069 eV. Energy above the relaxed shape: 8.510 eV

## O=C1OC[C@H](S)[C@H]1C(F)(F)F

16
positions, displacements, forces, work
O 0.478 -1.634 -2.144 0.000 0.000 0.000 0.533 -8.374 -6.094 0.000
C 0.424 -0.733 -1.525 0.005 -0.078 -0.054 -0.653 10.240 7.457 0.602
O 0.451 0.599 -1.981 0.000 0.000 0.000 0.044 -0.569 -0.587 0.000
C 0.431 1.579 -0.937 0.000 0.000 0.000 0.044 -0.556 -0.151 0.000
C -0.154 0.870 0.285 0.000 0.000 0.000 0.061 -0.214 -0.228 0.000
S 0.438 1.690 1.781 0.000 0.000 0.000 0.015 -0.036 -0.017 0.000
C 0.310 -0.564 0.053 0.000 0.000 0.000 -0.010 -0.541 -0.518 0.000
C -0.616 -1.612 0.620 0.000 0.000 0.000 0.100 0.284 0.143 0.000
F -0.139 -2.838 0.471 0.000 0.000 0.000 0.030 -0.121 -0.048 0.000
F -1.822 -1.560 0.044 0.000 0.000 0.000 -0.045 -0.037 -0.032 0.000
F -0.801 -1.408 1.935 0.000 0.000 0.000 -0.068 -0.052 0.066 0.000
H -0.171 2.418 -1.270 0.000 0.000 0.000 -0.024 -0.019 -0.010 0.000
H 1.453 1.913 -0.749 0.000 0.000 0.000 -0.002 0.004 0.022 0.000
H -1.240 0.917 0.245 0.000 0.000 0.000 -0.012 0.006 -0.001 0.000
H -0.333 1.013 2.637 0.000 0.000 0.000 -0.009 0.002 0.016 0.000
H 1.301 -0.726 0.480 0.000 0.000 0.000 -0.003 -0.013 -0.016 0.000

Sum of the work: 0.602 eV. Energy above the relaxed shape: 0.556 eV

## OC[C@H]1CC[C@H]1CF

19
positions, displacements, forces, work
O 2.683 0.048 -0.442 0.019 0.105 -0.070 -2.389 -1.710 2.190 0.189
C 1.307 -0.519 -0.927 -0.152 0.059 -0.026 4.702 -1.848 1.216 0.428
C 0.281 0.460 -0.625 -0.018 0.080 0.132 0.804 -4.755 -5.108 0.535
C -1.020 -0.060 -1.230 0.083 0.034 -0.030 -3.323 -1.673 0.825 0.179
C -1.657 0.698 0.045 0.041 0.026 0.044 -4.813 -3.140 -1.920 0.182
C -0.368 0.597 0.589 -0.078 -0.101 -0.058 2.599 7.344 6.239 0.653
C -0.167 -0.320 1.646 -0.014 0.084 -0.013 -0.291 -4.254 1.010 0.183
F 1.129 -0.412 2.074 -0.048 0.101 -0.012 1.550 0.375 -0.036 0.018
H 2.590 -0.139 0.566 0.022 -0.086 -0.018 0.536 0.686 -2.557 0.001
H 1.531 -0.692 -1.989 -0.110 0.072 -0.030 -0.610 0.379 0.236 -0.044
H 1.201 -1.577 -0.476 -0.017 -0.035 -0.037 -0.093 1.711 -0.427 0.021
H 0.494 1.202 -1.269 -0.061 -0.118 -0.021 0.897 3.774 -0.883 0.241
H -1.455 0.130 -2.206 -0.017 -0.058 -0.012 0.553 0.801 -0.217 0.027
H -1.233 -1.144 -1.126 -0.021 0.029 -0.038 0.736 0.322 0.256 0.008
H -2.505 0.191 0.620 -0.011 0.004 0.053 0.970 0.729 -0.918 0.028
H -1.970 1.601 -0.377 0.055 -0.070 -0.101 -0.345 1.754 0.231 0.083
H -0.060 1.572 1.115 -0.084 -0.067 0.019 -0.222 -0.674 -0.625 -0.026
H -0.363 -1.326 1.199 0.074 0.049 -0.053 -0.424 0.191 0.992 0.037
H -0.686 -0.121 2.580 0.068 0.078 0.036 -0.838 -0.015 -0.504 0.038

Sum of the work: 2.780 eV. Energy above the relaxed shape: 2.752 eV

## Cc1ccc(CC(=O)OCS(C)(=O)=O)cc1

30
positions, displacements, forces, work
C -2.155 -3.026 1.664 -0.005 0.006 0.053 3.764 -0.306 -1.957 0.062
C -1.015 -1.939 1.473 0.028 0.083 -0.024 -10.031 -1.200 1.885 0.213
C -1.417 -0.684 1.608 -0.120 -0.026 -0.020 2.742 6.725 -0.424 0.248
C -0.272 0.417 1.412 0.006 0.139 -0.090 -2.076 -6.253 0.242 0.452
C 0.966 -0.076 1.156 -0.061 0.056 -0.083 -0.367 -3.421 1.778 0.158
C 2.108 0.777 1.036 -0.018 -0.107 0.019 1.350 2.812 -2.306 0.184
C 1.954 1.355 -0.401 -0.040 -0.035 -0.007 2.916 -0.736 -2.802 0.036
O 2.515 1.025 -1.454 -0.034 0.081 -0.093 -0.567 -0.711 2.386 0.130
O 1.128 2.384 -0.446 0.059 -0.002 0.001 -1.901 1.868 1.360 0.057
C 0.601 2.799 -1.665 -0.049 0.018 0.072 1.532 -2.667 -5.214 0.249
S -0.921 1.870 -2.161 -0.020 -0.121 0.013 1.654 4.816 -2.131 0.322
C -0.430 0.225 -2.211 0.079 -0.048 0.049 -6.634 2.098 -11.020 0.582
O -1.784 2.092 -1.080 0.039 -0.098 0.017 -2.364 -0.358 1.815 0.013
O -1.221 2.522 -3.472 -0.017 0.055 0.019 0.501 -2.392 2.319 0.048
C 1.183 -1.561 1.185 -0.106 -0.066 0.082 13.120 9.742 -2.918 1.136
C 0.201 -2.244 1.252 -0.065 0.182 0.015 -0.134 -14.598 -1.292 1.334
H -2.566 -3.316 0.713 -0.052 0.006 0.088 0.218 -0.363 -0.590 0.033
H -2.947 -2.689 2.171 0.045 -0.062 0.003 -2.762 1.798 2.159 0.115
H -1.788 -3.889 2.195 0.020 0.045 0.081 0.321 -0.346 -0.059 0.007
H -2.368 -0.172 1.824 -0.062 0.147 -0.004 0.217 -1.240 -0.093 0.098
H -0.398 1.402 1.591 0.108 0.070 0.007 -0.885 3.005 0.267 -0.058
H 1.997 1.694 1.600 -0.032 -0.021 -0.112 0.145 -0.038 0.685 0.040
H 3.115 0.365 1.157 0.011 -0.059 0.035 -0.496 -0.177 -0.077 -0.001
H 1.346 2.401 -2.616 -0.045 -0.145 -0.120 -1.660 1.547 2.792 0.242
H 0.301 3.840 -1.907 -0.121 -0.004 -0.193 0.537 -0.467 1.258 0.153
H 0.268 0.268 -3.013 -0.040 0.142 -0.053 0.722 -0.777 -0.532 0.056
H -1.462 -0.280 -2.598 -0.044 -0.075 0.022 2.606 0.716 1.094 0.072
H -0.116 -0.041 -1.404 0.145 0.052 -0.138 3.447 -3.361 9.353 0.483
H 2.440 -1.878 0.866 0.142 -0.051 -0.028 -4.210 0.654 1.215 0.333
H 0.569 -3.559 1.054 0.079 -0.079 -0.084 -1.705 3.631 0.811 0.245

Sum of the work: 7.041 eV. Energy above the relaxed shape: 7.333 eV